**Calculated tautomers (gas phase, 298.15 K, ±0.6 kcal/mol)**

| tautomer A | tautomer B | ΔH (A to B) (kcal/mol) | ΔG (A to B) (kcal/mol) |
| --- | --- | --- | --- |
| O=C1OC(Cc2ccccc2)CC1O | O=C1CC(Cc2ccccc2)OC1O | 15.2 | 14.5 |
| O=C1OC(Cc2ccccc2)CC1O | OC1=CC(Cc2ccccc2)OC1O | 20.4 | 20.5 |
| O=C1OC(Cc2ccccc2)CC1O | OC1=C(O)OC(Cc2ccccc2)C1 | 28.3 | 27.0 |